Computed enthalpies of homolysis (gas phase, 298.15 K, ±2 kJ/mol)

**NCc1c[nH]c2ccccc12**

bond: radicals formed | enthalpy of homolysis (kJ/mol)
C-N: [NH2] + [CH2]c1c[nH]c2ccccc12 | 304
C-C: [CH2]N + [c]1c[nH]c2ccccc12 | 429
N-H: [NH]Cc1c[nH]c2ccccc12 + [H] | 419
C-H: N[CH]c1c[nH]c2ccccc12 + [H] | 343
C-H: NCc1[c][nH]c2ccccc12 + [H] | 498
N-H: NCC1=C[N]c2ccccc21 + [H] | 380
C-H: NCc1c[nH]c2[c]cccc12 + [H] | 474
C-H: NCc1c[nH]c2c[c]ccc12 + [H] | 472
C-H: NCc1c[nH]c2cc[c]cc12 + [H] | 473
C-H: NCc1c[nH]c2ccc[c]c12 + [H] | 471

**Nc1ccc(-c2c[nH]c3ccccc23)cc1**

C-N: [NH2] + [c]1ccc(-c2c[nH]c3ccccc23)cc1 | 435
C-C: Nc1cc[c]cc1 + [c]1c[nH]c2ccccc12 | 528
N-H: [NH]c1ccc(-c2c[nH]c3ccccc23)cc1 + [H] | 371
C-H: Nc1[c]cc(-c2c[nH]c3ccccc23)cc1 + [H] | 472
C-H: Nc1c[c]c(-c2c[nH]c3ccccc23)cc1 + [H] | 471
C-H: Nc1ccc(-c2[c][nH]c3ccccc23)cc1 + [H] | 498
N-H: Nc1ccc(C2=C[N]c3ccccc32)cc1 + [H] | 358
C-H: Nc1ccc(-c2c[nH]c3[c]cccc23)cc1 + [H] | 474
C-H: Nc1ccc(-c2c[nH]c3c[c]ccc23)cc1 + [H] | 472
C-H: Nc1ccc(-c2c[nH]c3cc[c]cc23)cc1 + [H] | 473
C-H: Nc1ccc(-c2c[nH]c3ccc[c]c23)cc1 + [H] | 471